**Heats of reaction (calculated, isolated molecules, 298.15 K, machine-learned potential, ±3 kJ/mol)**

| reaction | type | reaction enthalpy (kJ/mol) |
| --- | --- | --- |
| CCCC(=O)N(C)CC(F)(F)F + C = CC(=O)N(C)CC(F)(F)F + CCC | exchange of groups with methane | 11.9 |